Tautomers, calculated (isolated molecules, 298.15 K, ±0.6 kcal/mol):

tautomer A	tautomer B	ΔH (A to B) (kcal/mol)	ΔG (A to B) (kcal/mol)
CC#CC=C(S)OCS	CC#CCC(=S)OCS	-8.6	-8.0
C=C(O)C1C=C(c2ccccc2)N=N1	CC(=O)c1cc(-c2ccccc2)n[nH]1	-43.0	-43.4
C=C(O)c1cc(-c2ccccc2)n[nH]1	CC(=O)c1cc(-c2ccccc2)n[nH]1	-13.0	-13.5
C=C(O)c1cc(-c2ccccc2)[nH]n1	CC(=O)c1cc(-c2ccccc2)n[nH]1	-11.6	-12.3
CC(=O)C1C=C(c2ccccc2)N=N1	CC(=O)c1cc(-c2ccccc2)n[nH]1	-30.9	-30.9
C=CC(OC(=O)CNC(=C)O)S(C)=O	C=CC(OC(=O)CNC(C)=O)S(C)=O	-26.8	-28.2
C=CC(OC(O)=CNC(C)=O)S(C)=O	C=CC(OC(=O)CNC(C)=O)S(C)=O	-18.0	-18.4
C=CC(OC(O)=CN=C(C)O)S(C)=O	C=CC(OC(=O)CNC(C)=O)S(C)=O	-30.4	-32.2
C=CC(OC(O)=CNC(=C)O)S(C)=O	C=CC(OC(=O)CNC(C)=O)S(C)=O	-45.4	-45.8
NC(=O)C=C(S)Cl	NC(=O)CC(=S)Cl	3.0	2.7
N=C(O)CC(=S)Cl	NC(=O)CC(=S)Cl	-10.9	-11.5
N=C(O)C=C(S)Cl	NC(=O)CC(=S)Cl	-11.4	-12.6
NC(O)=CC(=S)Cl	NC(=O)CC(=S)Cl	-2.5	-3.8